## Computed geometry and vibrations (isolated molecules, Å, at the energy minimum)

### C1CC[C@@H]2SCC[C@H]3CCN[C@@H]3[C@@H]2NC1, C12H22N2S

Vibrational wavenumbers, cm⁻¹: 71, 95, 122, 161, 212, 218, 226, 232, 264, 302, 308, 332, 362, 370, 403, 445, 464, 503, 566, 585, 652, 665, 689, 736, 773, 804, 817, 843, 864, 870, 896, 911, 937, 948, 954, 968, 982, 1002, 1004, 1037, 1071, 1080, 1092, 1107, 1117, 1134, 1141, 1165, 1172, 1191, 1194, 1226, 1236, 1240, 1256, 1275, 1284, 1301, 1307, 1322, 1334, 1338, 1342, 1356, 1362, 1371, 1373, 1382, 1389, 1392, 1405, 1408, 1417, 1458, 1465, 1477, 1484, 1486, 1491, 1494, 1495, 1506, 1513, 2920, 2953, 3010, 3012, 3022, 3027, 3034, 3039, 3041, 3044, 3051, 3060, 3063, 3069, 3070, 3078, 3095, 3099, 3104, 3107, 3512, 3549
Zero-point energy: 886 kJ/mol
Entropy at 298.15 K (vibrations below 60 cm^-1 counted as 60): 469.6 J/(mol K)
Rotational constants (GHz): 0.692, 0.524, 0.360

37
C12H22N2S
H -1.29 -3.03 1.59
C 0.85 0.13 -0.81
C 0.40 3.10 0.67
H -0.11 3.79 1.35
C 1.62 2.54 1.39
C -2.69 0.07 -1.07
H 0.73 3.70 -0.19
H -2.33 -2.00 -1.53
H 1.08 -2.42 1.62
H 1.31 2.10 2.34
H -0.08 -1.45 -1.89
C -0.78 -2.88 0.64
H -1.53 2.59 -0.09
H 3.26 1.19 1.15
H -1.15 -3.64 -0.07
C -2.33 -1.35 -0.65
C -0.61 2.06 0.19
H 1.13 -3.98 0.78
H -3.13 -1.71 0.00
C 0.22 -1.27 -0.86
C -0.13 1.30 -1.06
S -1.51 0.88 -2.18
H -0.85 1.38 1.00
H 2.31 3.36 1.61
H -0.94 -0.77 0.89
C 2.36 1.46 0.61
H 1.57 0.15 -1.65
C -1.00 -1.48 0.07
H 2.13 -0.56 0.52
N 1.23 -2.28 -0.47
H 1.32 -2.96 -1.21
N 1.54 0.26 0.46
C 0.74 -2.96 0.73
H 0.40 2.03 -1.67
H -2.83 0.71 -0.20
H -3.62 0.08 -1.63
H 2.68 1.85 -0.37

### C1CC[C@@H]2SCC[C@H]3CCN[C@@H]3[C@H]2NC1, C12H22N2S

Vibrational wavenumbers, cm⁻¹: 62, 75, 102, 133, 172, 191, 217, 224, 269, 291, 297, 312, 363, 396, 400, 440, 460, 480, 547, 593, 620, 653, 710, 752, 769, 773, 804, 859, 877, 880, 900, 925, 940, 954, 969, 983, 1001, 1015, 1033, 1064, 1070, 1079, 1092, 1101, 1127, 1135, 1146, 1160, 1177, 1182, 1196, 1203, 1232, 1252, 1256, 1267, 1278, 1287, 1309, 1317, 1324, 1328, 1334, 1339, 1360, 1364, 1374, 1375, 1388, 1392, 1394, 1402, 1420, 1465, 1471, 1487, 1490, 1492, 1500, 1500, 1504, 1512, 1516, 2894, 2962, 3002, 3012, 3021, 3028, 3032, 3043, 3045, 3048, 3049, 3059, 3064, 3072, 3076, 3080, 3090, 3096, 3106, 3117, 3441, 3548
Zero-point energy: 885 kJ/mol
Entropy at 298.15 K (vibrations below 60 cm^-1 counted as 60): 480.4 J/(mol K)
Rotational constants (GHz): 0.799, 0.445, 0.305

37
C12H22N2S
C 1.58 1.49 -0.51
C -2.01 -2.97 1.19
S 0.26 -0.41 -2.54
C -1.17 -2.22 -1.14
H 0.09 -2.58 1.53
H -2.92 -3.38 -0.70
H 0.77 3.16 -1.59
H 1.48 0.60 2.05
H -0.69 -0.12 2.16
H -3.03 -1.70 -0.22
H -0.32 -2.88 -0.92
N -0.92 -0.73 1.38
N 0.83 1.33 1.78
H 2.64 3.37 -0.10
C -0.73 -0.76 -1.05
H -1.62 -0.13 -1.12
H 2.05 2.30 -2.43
C 0.40 1.05 0.40
H -0.95 -2.17 2.89
H 0.90 -1.02 0.33
H -1.45 -2.41 -2.17
H -1.71 -4.02 1.22
H -2.90 -2.87 1.81
H -0.90 1.62 -2.25
C -0.88 -2.13 1.80
H -0.47 1.69 0.21
C 1.16 2.16 -1.81
C -2.36 -2.57 -0.24
C 2.43 2.42 0.38
C -0.02 -0.41 0.27
H 2.15 0.59 -0.76
C 0.10 1.39 -2.60
H 2.19 2.75 2.55
H 0.88 3.39 1.56
H 3.39 1.96 0.62
C 1.60 2.57 1.66
H 0.14 1.66 -3.66

### C1CC[C@@H]2SCCC[C@H]2C1, C9H16S

Vibrational wavenumbers, cm⁻¹: 108, 126, 197, 275, 292, 328, 339, 356, 369, 419, 466, 510, 536, 700, 758, 807, 833, 859, 870, 878, 907, 929, 976, 991, 1012, 1050, 1068, 1075, 1105, 1120, 1127, 1149, 1171, 1202, 1235, 1249, 1268, 1295, 1300, 1310, 1330, 1334, 1370, 1377, 1379, 1385, 1391, 1392, 1398, 1470, 1483, 1487, 1491, 1494, 1496, 1507, 2994, 3001, 3005, 3015, 3021, 3024, 3027, 3028, 3035, 3060, 3066, 3076, 3078, 3078, 3083, 3104
Zero-point energy: 622 kJ/mol
Entropy at 298.15 K (vibrations below 60 cm^-1 counted as 60): 389.3 J/(mol K)
Rotational constants (GHz): 1.985, 0.917, 0.668

26
C9H16S
H -0.46 3.66 0.01
H 0.48 -1.69 1.74
H -1.59 -2.41 0.36
H 2.08 -1.79 1.00
H 0.57 -3.59 0.15
H -0.20 1.70 -1.47
H -1.37 -2.96 -1.30
S 1.56 0.95 1.57
C 0.47 -2.58 -0.23
H 1.46 -0.02 -0.61
C -0.76 1.60 -0.53
H -0.61 -0.70 -1.97
C 1.02 -1.59 0.79
C 0.86 -0.15 0.30
H 1.80 2.63 -0.12
C -1.14 -0.83 -1.02
C -0.99 -2.27 -0.54
H 1.51 3.29 1.49
H -0.87 2.62 1.37
C -0.59 0.18 -0.01
H 1.06 -2.52 -1.14
C 1.19 2.53 0.78
C -0.29 2.68 0.45
H -2.19 -0.60 -1.22
H -1.16 0.08 0.93
H -1.81 1.77 -0.77

### C1CC[C@@H]2SCCC[C@@H]2NC1, C9H17NS

Vibrational wavenumbers, cm⁻¹: 82, 122, 152, 157, 274, 278, 294, 323, 344, 380, 415, 455, 534, 574, 631, 699, 704, 755, 782, 822, 841, 844, 886, 915, 942, 970, 1000, 1013, 1034, 1057, 1088, 1104, 1111, 1154, 1164, 1186, 1208, 1210, 1245, 1274, 1279, 1292, 1312, 1322, 1342, 1354, 1367, 1379, 1382, 1387, 1399, 1401, 1408, 1469, 1480, 1485, 1487, 1493, 1501, 1510, 1528, 3000, 3007, 3023, 3025, 3028, 3031, 3033, 3034, 3039, 3060, 3071, 3072, 3076, 3085, 3095, 3106, 3508
Zero-point energy: 669 kJ/mol
Entropy at 298.15 K (vibrations below 60 cm^-1 counted as 60): 411.3 J/(mol K)
Rotational constants (GHz): 1.516, 0.862, 0.694

28
C9H17NS
H 1.32 0.76 0.72
H 2.02 -1.09 1.63
H -0.78 3.51 0.03
H -1.08 -1.65 -0.77
H 0.38 1.99 -1.74
C 0.63 2.05 -0.68
C -0.80 -0.68 -0.35
H 2.21 -2.79 1.25
C 1.57 -1.92 1.08
H -1.51 0.54 -1.94
H -2.78 -0.10 -0.91
C -0.60 2.44 0.15
H -2.55 2.32 -0.75
H 2.55 -1.43 -0.78
H 0.23 -2.42 2.72
C 0.66 -0.42 -0.78
H -2.44 1.52 0.79
N 1.27 0.80 -0.29
H -0.24 -3.09 1.16
H 1.16 -2.50 -0.94
H 0.64 -0.34 -1.87
H 1.37 2.85 -0.57
C -1.79 0.35 -0.89
C 1.54 -1.62 -0.41
H -0.33 2.29 1.20
S -0.95 -0.83 1.45
C -1.90 1.68 -0.15
C 0.19 -2.22 1.65

### C1CC[C@@H]2[C@@H]3CNCC[C@@H]3CCCS[C@@H]2CC1, C15H27NS

Vibrational wavenumbers, cm⁻¹: 46, 59, 106, 131, 148, 164, 192, 217, 250, 259, 266, 278, 318, 328, 338, 346, 378, 409, 433, 471, 492, 523, 537, 547, 610, 670, 704, 726, 755, 779, 780, 819, 840, 854, 863, 872, 881, 896, 909, 949, 965, 972, 976, 999, 1017, 1024, 1040, 1052, 1065, 1081, 1091, 1107, 1128, 1139, 1142, 1156, 1171, 1186, 1197, 1208, 1220, 1226, 1239, 1249, 1271, 1282, 1290, 1293, 1301, 1318, 1331, 1336, 1348, 1353, 1364, 1366, 1372, 1376, 1380, 1382, 1391, 1392, 1394, 1400, 1412, 1424, 1436, 1478, 1480, 1488, 1489, 1492, 1492, 1494, 1499, 1504, 1514, 1516, 1527, 2961, 2991, 3008, 3015, 3017, 3025, 3029, 3030, 3031, 3035, 3037, 3039, 3040, 3048, 3061, 3062, 3065, 3070, 3072, 3083, 3087, 3089, 3089, 3100, 3103, 3121, 3496
Zero-point energy: 1069 kJ/mol
Entropy at 298.15 K (vibrations below 60 cm^-1 counted as 60): 515.6 J/(mol K)
Rotational constants (GHz): 0.588, 0.357, 0.279

44
C15H27NS
H 2.85 -0.08 -0.03
H 2.66 1.53 -3.77
C -0.09 1.46 -0.85
C 2.12 0.21 -0.79
C 2.69 1.36 -1.61
H 3.73 1.11 -1.84
C 0.74 0.78 -3.21
H -1.58 3.23 1.88
H -2.30 -2.79 1.33
N -0.80 -3.04 -0.07
H -1.15 0.25 -2.30
H -1.29 1.30 3.55
C -1.81 1.20 2.59
H 0.34 -0.37 2.59
C 0.80 0.50 -0.04
H -1.61 -1.18 -0.58
H 0.48 2.39 -0.91
C -0.62 -1.64 -0.48
C -0.43 -2.36 2.31
H 1.99 -0.67 -1.42
C 0.25 -0.84 0.49
S -1.68 1.92 -0.10
H 1.16 -1.45 0.61
H 1.64 2.70 -2.97
H -0.17 -1.64 -1.48
H -1.29 -4.21 1.57
C -1.27 -3.15 1.30
H -0.99 1.94 -2.70
C -1.76 -0.25 2.12
H -0.14 2.26 1.68
C -0.36 -0.88 1.92
H -2.35 -0.35 1.22
H -2.27 -0.84 2.89
C -0.45 1.08 -2.30
H 0.59 -2.78 2.32
H 0.42 0.93 -4.24
H 2.73 2.26 -0.99
H 1.02 -0.27 -3.14
C -1.23 2.23 1.62
H -2.85 1.45 2.77
H -0.84 -2.47 3.31
H 0.09 -3.51 -0.15
C 1.96 1.65 -2.94
H 1.10 1.07 0.85

### C1CC[C@@H]2[C@H]3CNCC[C@@H]3CCCS[C@@H]2CC1, C15H27NS

Vibrational wavenumbers, cm⁻¹: 49, 71, 86, 129, 152, 199, 212, 222, 255, 261, 264, 271, 320, 334, 350, 373, 379, 408, 429, 459, 470, 486, 542, 564, 606, 616, 695, 734, 752, 774, 780, 804, 836, 844, 857, 875, 878, 898, 928, 941, 949, 972, 983, 1006, 1014, 1027, 1032, 1044, 1064, 1086, 1101, 1110, 1125, 1140, 1148, 1154, 1157, 1178, 1185, 1200, 1224, 1230, 1242, 1263, 1275, 1286, 1296, 1304, 1306, 1312, 1323, 1329, 1340, 1351, 1362, 1366, 1366, 1373, 1378, 1386, 1387, 1388, 1393, 1395, 1398, 1409, 1413, 1477, 1480, 1487, 1489, 1492, 1493, 1495, 1499, 1500, 1502, 1522, 1525, 2966, 3008, 3021, 3023, 3024, 3027, 3030, 3034, 3037, 3044, 3045, 3048, 3052, 3057, 3058, 3063, 3065, 3067, 3074, 3085, 3086, 3088, 3091, 3094, 3120, 3133, 3498
Zero-point energy: 1069 kJ/mol
Entropy at 298.15 K (vibrations below 60 cm^-1 counted as 60): 513.8 J/(mol K)
Rotational constants (GHz): 0.553, 0.381, 0.270

44
C15H27NS
N 0.51 -2.49 -1.89
H 1.16 -1.15 2.46
C 0.20 0.13 1.02
H -0.62 -0.02 1.73
C -1.89 -2.06 -1.48
C -2.72 -0.38 0.19
H 0.92 -2.50 0.13
H -1.51 -2.06 0.61
H 1.03 1.84 -1.22
H 0.50 2.10 1.75
H 4.12 1.43 1.70
H 2.82 0.59 -0.25
H 1.83 -1.33 -0.81
C -0.17 -0.67 -0.27
H 2.97 0.16 3.17
C 3.06 1.65 1.61
H -2.53 2.69 -1.47
H -2.53 0.08 1.16
C 1.47 -0.38 1.76
C -0.82 -3.08 -1.82
H 1.30 3.22 -0.18
H 2.16 -0.87 1.07
H 1.60 1.24 3.18
H 2.93 2.68 1.96
H -1.97 -1.35 -2.31
H -3.61 -1.00 0.33
H -0.18 0.03 -1.11
C -2.05 1.84 -0.99
C 0.25 1.65 0.79
C -1.57 -1.31 -0.19
H 0.55 -1.85 -2.68
H -0.79 -3.85 -1.05
C 2.70 1.61 0.12
C 1.30 2.13 -0.21
C 2.26 0.68 2.52
H -1.24 1.54 -1.65
C 0.84 -1.76 -0.67
H -3.35 0.32 -1.76
C -3.09 0.73 -0.79
H -2.87 -2.55 -1.39
H -1.03 -3.57 -2.77
H 3.43 2.21 -0.43
S -1.35 2.50 0.54
H -4.00 1.20 -0.41